Geometry and vibrations (computed, isolated molecules, Å, at the energy minimum)

**FC(F)c1ccc(Oc2ccccc2)cc1, C13H10F2O**

Vibrational wavenumbers, cm⁻¹: 12, 22, 45, 65, 102, 165, 219, 229, 314, 359, 397, 416, 420, 447, 494, 551, 558, 609, 620, 634, 667, 706, 743, 761, 804, 835, 845, 853, 865, 887, 927, 960, 984, 985, 1003, 1020, 1032, 1043, 1080, 1093, 1104, 1134, 1172, 1181, 1187, 1231, 1253, 1282, 1312, 1332, 1335, 1348, 1375, 1418, 1464, 1490, 1528, 1554, 1635, 1643, 1645, 1668, 3099, 3179, 3186, 3193, 3197, 3202, 3208, 3212, 3214, 3214
Zero-point energy: 520 kJ/mol
Entropy at 298.15 K (vibrations below 60 cm^-1 counted as 60): 480.8 J/(mol K)
Rotational constants (GHz): 1.726, 0.212, 0.205

26
FC(F)c1ccc(Oc2ccccc2)cc1 C13H10F2O
C 1.7920 0.1375 1.4225
C -1.9428 -2.5140 -1.6331
O 1.2168 -1.0092 -0.5390
C 0.5598 2.0767 2.1434
C 0.1990 -1.4794 -1.3464
C 0.4113 -1.4959 -2.7159
H -0.4068 -2.0495 -4.6166
C -0.5669 -2.0323 -3.5480
C -1.7452 -2.5374 -3.0109
H 1.3345 -1.0974 -3.1107
H -0.7561 0.8175 -0.7225
C -0.2816 1.9452 1.0492
F 0.0818 2.6744 4.3657
H -0.4768 3.8375 2.8515
H 2.2611 1.2712 3.1766
C 0.3447 3.1772 3.1258
H -1.1057 -1.9723 0.2799
C -0.9694 -1.9894 -0.7922
C 1.6036 1.1684 2.3249
H 2.5895 -0.5805 1.5445
C -0.1013 0.9145 0.1307
H -1.0874 2.6522 0.9009
C 0.9354 0.0118 0.3289
H -2.5041 -2.9496 -3.6597
F 1.4682 3.9361 3.2602
H -2.8533 -2.9132 -1.2095

**CS(=O)(=O)c1cc(Cl)co1, C5H5ClO3S**

Vibrational wavenumbers, cm⁻¹: 45, 94, 121, 209, 221, 253, 306, 332, 338, 432, 495, 509, 586, 606, 656, 780, 794, 860, 936, 961, 976, 981, 1085, 1153, 1190, 1232, 1254, 1354, 1375, 1399, 1460, 1463, 1523, 1609, 3060, 3165, 3179, 3284, 3298
Zero-point energy: 261 kJ/mol
Entropy at 298.15 K (vibrations below 60 cm^-1 counted as 60): 408.2 J/(mol K)
Rotational constants (GHz): 2.714, 0.511, 0.476

15
CS(=O)(=O)c1cc(Cl)co1 C5H5ClO3S
H -0.0726 -0.9762 2.3415
C 0.8242 -1.2960 1.8195
C -0.7344 1.3416 -0.4391
H -1.4618 -0.8349 -2.8188
C -1.5522 1.0060 -1.5583
Cl -2.8165 1.9493 -2.2106
O 2.5655 -0.4284 0.1145
O -0.1086 -0.6568 -1.2533
C 0.1190 0.2942 -0.3115
O 1.4661 1.2208 1.6252
H 1.6214 -1.5225 2.5244
C -1.1387 -0.2056 -2.0115
H -0.7649 2.2248 0.1724
S 1.4198 0.0344 0.8292
H 0.6337 -2.1509 1.1764

**CC(=O)CCO[SiH2]C(C)C, C7H16O2Si**

Vibrational wavenumbers, cm⁻¹: 15, 26, 56, 60, 91, 155, 171, 177, 210, 222, 230, 280, 317, 368, 378, 404, 511, 598, 616, 677, 747, 778, 784, 889, 899, 908, 932, 964, 969, 991, 993, 1027, 1063, 1099, 1107, 1140, 1195, 1207, 1247, 1278, 1283, 1325, 1373, 1398, 1405, 1416, 1425, 1469, 1478, 1483, 1495, 1505, 1514, 1517, 1520, 1773, 2210, 2255, 3014, 3019, 3020, 3021, 3039, 3057, 3071, 3084, 3090, 3099, 3110, 3114, 3119, 3163
Zero-point energy: 578 kJ/mol
Entropy at 298.15 K (vibrations below 60 cm^-1 counted as 60): 488.2 J/(mol K)
Rotational constants (GHz): 1.806, 0.625, 0.542

26
CC(=O)CCO[SiH2]C(C)C C7H16O2Si
H -1.4496 0.6339 0.9699
Si 1.0818 -0.6196 1.3175
H 2.4876 -0.7385 0.8863
H -0.5208 -2.6992 -1.4132
O -1.7980 1.3053 -1.5780
H 0.6320 -3.4603 2.0675
C 0.0676 -1.9852 0.5492
H 1.6613 -3.4614 0.6355
H 1.0445 -1.8940 -1.3896
H -0.0044 2.2177 -3.1174
C 0.6333 -3.3410 0.9834
O 0.6081 0.8800 0.8303
C 0.1158 2.6189 -2.1160
C -0.9464 2.5751 0.2342
H -1.9273 2.9927 0.4648
C -0.6799 1.3914 1.1417
H 0.0476 -4.1566 0.5567
C -0.9612 2.1008 -1.2088
H 0.0939 3.7090 -2.1392
H 1.0814 2.3246 -1.7015
H -0.9567 -1.9034 0.9279
H -0.1866 3.3389 0.3931
H 0.9979 -0.7159 2.7953
H -0.4404 -0.9419 -1.3037
C 0.0336 -1.8667 -0.9763
H -0.7149 1.6956 2.1901

**C=C[C@H](O/C=C/C(F)(F)F)c1ccncc1, C11H10F3NO**

Vibrational wavenumbers, cm⁻¹: 28, 35, 40, 71, 98, 118, 133, 180, 205, 229, 282, 322, 381, 392, 428, 434, 459, 531, 566, 583, 595, 612, 675, 690, 724, 761, 815, 823, 863, 890, 910, 964, 981, 986, 990, 1006, 1006, 1008, 1025, 1089, 1101, 1106, 1141, 1169, 1226, 1241, 1252, 1267, 1298, 1318, 1344, 1350, 1364, 1382, 1391, 1445, 1456, 1531, 1614, 1648, 1695, 1718, 3007, 3154, 3171, 3174, 3177, 3187, 3207, 3223, 3232, 3248
Zero-point energy: 507 kJ/mol
Entropy at 298.15 K (vibrations below 60 cm^-1 counted as 60): 508.8 J/(mol K)
Rotational constants (GHz): 0.773, 0.321, 0.262

26
C=C[C@H](O/C=C/C(F)(F)F)c1ccncc1 C11H10F3NO
F -0.2627 4.4756 0.7230
C 0.1732 -1.3759 -2.5004
C -1.5813 1.3814 0.7141
H 0.4241 1.9151 0.2035
F -0.5281 3.8755 -1.3211
C -0.4069 -1.1152 -1.2652
C -0.9141 3.6050 -0.0654
C 0.1785 -2.9018 1.6694
C -0.6103 2.2010 0.3064
N 1.4826 -1.2762 -2.7455
H -2.6085 1.7093 0.7682
H -0.7746 -1.5380 2.9496
H 2.4557 -0.3001 0.3265
H 0.4986 0.2576 1.6810
C 1.7745 -0.6066 -0.4569
H 3.3161 -0.8172 -1.9394
H 0.6768 -3.0863 0.7279
O -1.4661 0.0993 1.1048
C -0.1474 -0.4584 1.1598
H -1.4740 -1.2134 -1.1265
C -0.2749 -1.6964 2.0016
C 2.2577 -0.8969 -1.7278
H -0.4429 -1.6824 -3.3356
H 0.0595 -3.7367 2.3440
C 0.4110 -0.7178 -0.2148
F -2.2165 3.8994 0.0188

**Nc1ccc([C@H](O)[C@H](O)C[C@H]2CO2)cc1, C11H15NO3**

Vibrational wavenumbers, cm⁻¹: 40, 53, 58, 95, 120, 170, 178, 206, 251, 276, 300, 334, 357, 386, 398, 414, 429, 454, 503, 538, 546, 584, 629, 650, 656, 743, 769, 812, 834, 839, 852, 862, 921, 939, 955, 971, 979, 1033, 1064, 1085, 1103, 1106, 1125, 1142, 1145, 1161, 1186, 1196, 1238, 1250, 1254, 1263, 1287, 1303, 1306, 1351, 1355, 1359, 1387, 1426, 1452, 1458, 1474, 1478, 1534, 1561, 1634, 1658, 1676, 3007, 3034, 3055, 3106, 3116, 3160, 3165, 3170, 3182, 3200, 3213, 3566, 3668, 3754, 3798
Zero-point energy: 660 kJ/mol
Entropy at 298.15 K (vibrations below 60 cm^-1 counted as 60): 498.0 J/(mol K)
Rotational constants (GHz): 1.741, 0.275, 0.266

30
Nc1ccc([C@H](O)[C@H](O)C[C@H]2CO2)cc1 C11H15NO3
C 2.8449 1.6287 0.4612
H -1.9038 -0.3552 -2.6214
C -1.2674 0.3866 -0.7132
C 0.9756 0.0933 1.8030
H 1.8937 0.9424 -1.3289
C -3.2493 -2.5846 -2.0763
H -0.8285 1.2485 -1.2280
C -2.3200 -0.2278 -1.6220
N 3.7922 2.3600 2.5724
H 1.9340 0.7637 3.6045
C 2.8711 1.5892 1.8586
C -0.1269 -0.5824 -0.3624
C 0.9407 0.1370 0.4125
H 0.2625 -0.5236 2.3359
H -3.9678 -3.3332 -1.7712
C 1.9239 0.8125 2.5233
C 1.8924 0.9154 -0.2481
H -1.2751 1.1613 1.0674
O -1.9371 0.8033 0.4684
H -0.1634 -1.8251 -1.8272
O 0.4381 -1.1268 -1.5430
H 4.6355 2.5677 2.0641
C -2.8298 -1.5499 -1.1355
H -0.5437 -1.3759 0.2652
H -3.1522 0.4751 -1.6905
H 4.0009 2.0061 3.4910
H -3.1963 -2.3778 -3.1378
H -3.2431 -1.5725 -0.1345
O -1.9784 -2.6819 -1.4204
H 3.5773 2.2260 -0.0672

**Nc1ccc([C@H](O)[C@@H](O)C[C@@H]2CO2)cc1, C11H15NO3**

Vibrational wavenumbers, cm⁻¹: 40, 54, 71, 81, 105, 171, 178, 197, 264, 280, 281, 304, 341, 355, 386, 406, 420, 435, 462, 506, 546, 576, 627, 650, 669, 742, 767, 815, 836, 845, 857, 869, 904, 944, 958, 973, 982, 1033, 1052, 1062, 1092, 1104, 1113, 1144, 1151, 1161, 1186, 1198, 1224, 1232, 1252, 1289, 1297, 1306, 1313, 1354, 1356, 1360, 1387, 1417, 1447, 1459, 1471, 1474, 1535, 1559, 1633, 1656, 1674, 2994, 3050, 3052, 3102, 3109, 3166, 3169, 3170, 3190, 3193, 3204, 3568, 3671, 3804, 3848
Zero-point energy: 659 kJ/mol
Entropy at 298.15 K (vibrations below 60 cm^-1 counted as 60): 502.9 J/(mol K)
Rotational constants (GHz): 0.929, 0.389, 0.308

30
Nc1ccc([C@H](O)[C@@H](O)C[C@@H]2CO2)cc1 C11H15NO3
O -1.7291 2.5429 1.4554
H -2.9859 1.1028 -0.3236
O -0.2160 2.0547 -1.9974
C 1.7130 -1.7794 -0.8553
H -1.5963 0.1324 -0.8179
C -1.3217 1.2705 0.9843
N 1.8862 -4.1376 -0.3124
H -1.5987 0.9446 -3.1683
H 2.1870 -1.9668 -1.8105
H -1.7262 0.4841 1.6337
C 1.2971 -0.4954 -0.5277
C 1.5236 -2.8352 0.0374
H 0.6358 1.8777 0.3468
C 0.6802 -0.2320 0.6934
H -1.2029 2.7182 2.2414
C -1.8975 1.0985 -0.4111
O 0.5236 1.5076 2.3870
C 0.9079 -2.5746 1.2640
H 1.4753 1.4497 2.4896
H 0.0315 -1.1015 2.5438
H 1.4346 0.3116 -1.2352
C -1.3991 1.9419 -2.7950
C 0.1998 1.1516 1.0375
C 0.4935 -1.2902 1.5839
C -1.4981 2.1904 -1.3597
H -1.7078 3.2003 -1.0306
H 0.7535 -3.3842 1.9661
H 2.0681 -4.7418 0.4712
H 2.6226 -4.1929 -0.9958
H -1.5540 2.7522 -3.4950